**Enthalpies of isomers of C7H12O2S, calculated (isolated molecules, 298.15 K, from a machine-learned potential, ±1.9 kJ/mol)**

isomer: relative enthalpy (kJ/mol)
C=C[C@H]1C[C@@H](S(C)(=O)=O)C1: 138
CS[C@@H]1CC[C@H](CO)C1=O: 0
CC(C)CC#CS(C)(=O)=O: 198
C=C[C@@H](S)O/C=C/COC: 212
C#C[C@@H](C)CCS(C)(=O)=O: 171
O=C(CS)OCC1CCC1: 52